# Bond strengths (computed, isolated molecules, 298.15 K, ±2 kJ/mol)

## C=CS(=O)(=O)CCC#N

bond: radicals formed | bond dissociation enthalpy (kJ/mol)
- C-S: C=C[S](=O)=O + [CH2]CC#N | 296.1
- C-S: vinyl radical ([CH]=C) + N#CCC[S](=O)=O | 339.0
- C-C: [CH2]S(=O)(=O)C=C + [CH2]C#N | 351.1
- C-H: C=CS(=O)(=O)C[CH]C#N + hydrogen atom ([H]) | 385.5
- C-H: C=CS(=O)(=O)[CH]CC#N + hydrogen atom ([H]) | 424.6
- C-H: [CH]=CS(=O)(=O)CCC#N + hydrogen atom ([H]) | 466.0
- C-H: C=[C]S(=O)(=O)CCC#N + hydrogen atom ([H]) | 467.7
- C-C: [CH2]CS(=O)(=O)C=C + [C]#N | 493.6

## CC1CCCC(O)N1

- C-C: methyl radical ([CH3]) + OC1CCC[CH]N1 | 351.0
- C-H: C[C]1CCCC(O)N1 + hydrogen atom ([H]) | 382.3
- C-H: CC1CCC[C](O)N1 + hydrogen atom ([H]) | 388.9
- C-O: CC1CCC[CH]N1 + hydroxyl radical ([OH]) | 391.6
- N-H: CC1CCCC(O)[N]1 + hydrogen atom ([H]) | 399.4
- C-H: CC1C[CH]CC(O)N1 + hydrogen atom ([H]) | 414.4
- C-H: CC1CC[CH]C(O)N1 + hydrogen atom ([H]) | 421.9
- C-H: CC1[CH]CCC(O)N1 + hydrogen atom ([H]) | 423.7
- C-H: [CH2]C1CCCC(O)N1 + hydrogen atom ([H]) | 430.2
- O-H: CC1CCCC([O])N1 + hydrogen atom ([H]) | 444.5